**Calculated isomers (isolated molecules, 298.15 K)**

C12H13N (±1 kJ/mol)

isomer: ΔH relative to the lowest isomer listed (kJ/mol)
C#Cc1cccc(/C=C\CCN)c1: 5.7
C#Cc1cccc(/C=C/CCN)c1: 0.0

C10H13N3Si (±3 kJ/mol)

C[Si](C)(C)c1cccc2nnncc12: 72.9
C[Si](C)(C)c1ccc2cnnnc2c1: 71.4
C[Si](C)(C)c1cccc2nncnc12: 0.6
C[Si](C)(C)c1cccc2ncnnc12: 0.0

C12H12N2O2 (±3 kJ/mol)

N#C[C@H]1CCCc2ccc([N+](=O)[O-])cc2C1: 264.2
O/N=C(/CNc1ccccc1)c1ccoc1: 250.9
C=Cc1c(OC)nc2ccccc2c1NO: 219.1
C#Cc1cc2c(cc1CNC(C)=O)OCN2: 176.4
CC(=O)Nc1ccccc1Cc1cnoc1: 115.1
COC(=O)c1cc2ccncc2cc1CN: 0.0

C10H16N4O (±1 kJ/mol)

C#C/C=C\[C@H]1CCC[C@](NN)(C(N)=O)N1: 17.0
C#C/C=C/[C@H]1CCC[C@@](NN)(C(N)=O)N1: 5.9
C#C/C=C/[C@H]1CCC[C@](NN)(C(N)=O)N1: 2.0
C#C/C=C\[C@H]1CCC[C@@](NN)(C(N)=O)N1: 0.0

C16H22 (±1.1 kJ/mol)

CC(C)[C@H]1C=CCC[C@H]1Cc1ccccc1: 2.4
CC(C)[C@H]1C=CCC[C@@H]1Cc1ccccc1: 0.0

C15H17F2N3O2 (±4 kJ/mol)

ONC(F)(F)c1ccc2nccnc2c1CC1(O)CCCC1: 30.9
Cc1ccc(C=O)c(/N=C/[C@H]2[C@H](F)CN[C@@H]3OCC[C@]23F)n1: 0.0

C12H18N2O3 (±3 kJ/mol)

C#C[C@H]1CC[C@@H]2CCN[C@]2(OCC(=O)OC)N1: 248.1
CN[C@H]1C[C@@H](CNc2coc(C=O)c2)C[C@H]1O: 185.5
N#C[C@]1(OC(=O)[C@@H]2CCCNC2)CCC[C@@H]1O: 75.1
CCOc1cc(C(C)C)nc(COC(C)=O)n1: 0.0

C9H9NO5 (±1 kJ/mol)

CC(=O)O/C=N/OC(=O)Cc1ccco1: 5.5
CC(=O)O/C=N\OC(=O)Cc1ccco1: 0.0